**Calculated bond dissociation enthalpies (gas phase, 298.15 K, some bonds left out, machine-learned potential, ±2 kJ/mol)**

COC(=O)c1c[nH]c(Cc2ccccc2)n1

bond,radicals formed,bond dissociation enthalpy (kJ/mol)
C-H,COC(=O)c1[c][nH]c(Cc2ccccc2)n1 + [H],508
C-H,COC(=O)c1c[nH]c(Cc2cc[c]cc2)n1 + [H],473
C-H,COC(=O)c1c[nH]c(Cc2c[c]ccc2)n1 + [H],472
C-H,COC(=O)c1c[nH]c(Cc2[c]cccc2)n1 + [H],472
C-C,CO[C]=O + [c]1c[nH]c(Cc2ccccc2)n1,470
C-O,C[O] + O=[C]c1c[nH]c(Cc2ccccc2)n1,418
C-H,[CH2]OC(=O)c1c[nH]c(Cc2ccccc2)n1 + [H],413
C-C,COC(=O)c1c[nH][c]n1 + [CH2]c1ccccc1,413
N-H,COC(=O)C1=C[N]C(Cc2ccccc2)=N1 + [H],405
C-C,[CH2]c1nc(C(=O)OC)c[nH]1 + [c]1ccccc1,386
C-O,[CH3] + [O]C(=O)c1c[nH]c(Cc2ccccc2)n1,364
C-H,COC(=O)c1c[nH]c([CH]c2ccccc2)n1 + [H],348

COC(=O)c1c[nH]c(F)n1

bond,radicals formed,bond dissociation enthalpy (kJ/mol)
C-F,COC(=O)c1c[nH][c]n1 + [F],541
C-H,COC(=O)c1[c][nH]c(F)n1 + [H],511
C-C,CO[C]=O + Fc1n[c]c[nH]1,471
C-O,C[O] + O=[C]c1c[nH]c(F)n1,420
N-H,COC(=O)C1=C[N]C(F)=N1 + [H],386
C-O,[CH3] + [O]C(=O)c1c[nH]c(F)n1,369

COC(=O)c1c[nH]c(N(C)C)n1

bond,radicals formed,bond dissociation enthalpy (kJ/mol)
C-H,COC(=O)c1[c][nH]c(N(C)C)n1 + [H],508
C-C,CO[C]=O + CN(C)c1n[c]c[nH]1,472
C-N,COC(=O)c1c[nH][c]n1 + C[N]C,431
C-O,C[O] + CN(C)c1nc([C]=O)c[nH]1,416
C-H,[CH2]OC(=O)c1c[nH]c(N(C)C)n1 + [H],413
C-H,[CH2]N(C)c1nc(C(=O)OC)c[nH]1 + [H],382
C-O,[CH3] + CN(C)c1nc(C([O])=O)c[nH]1,363
N-H,COC(=O)C1=C[N]C(N(C)C)=N1 + [H],324
C-N,C[N]c1nc(C(=O)OC)c[nH]1 + [CH3],277

COC(=O)c1c[nH]c(N)n1

bond,radicals formed,bond dissociation enthalpy (kJ/mol)
C-H,COC(=O)c1[c][nH]c(N)n1 + [H],509
C-C,CO[C]=O + Nc1n[c]c[nH]1,472
C-N,COC(=O)c1c[nH][c]n1 + [NH2],463
C-O,C[O] + Nc1nc([C]=O)c[nH]1,416
C-H,[CH2]OC(=O)c1c[nH]c(N)n1 + [H],413
C-O,[CH3] + Nc1nc(C([O])=O)c[nH]1,364
N-H,COC(=O)c1c[nH]c([NH])n1 + [H],358
N-H,COC(=O)C1=C[N]C(N)=N1 + [H],342

COC(=O)c1c[nH]c(OC(C)=O)n1

bond,radicals formed,bond dissociation enthalpy (kJ/mol)
C-H,COC(=O)c1[c][nH]c(OC(C)=O)n1 + [H],510
C-C,CO[C]=O + CC(=O)Oc1n[c]c[nH]1,471
C-O,COC(=O)c1c[nH][c]n1 + CC([O])=O,445
C-O,C[O] + CC(=O)Oc1nc([C]=O)c[nH]1,418
C-H,[CH2]OC(=O)c1c[nH]c(OC(C)=O)n1 + [H],414
C-H,[CH2]C(=O)Oc1nc(C(=O)OC)c[nH]1 + [H],411
N-H,COC(=O)C1=C[N]C(OC(C)=O)=N1 + [H],409
C-C,COC(=O)c1c[nH]c(O[C]=O)n1 + [CH3],406
C-O,[CH3] + CC(=O)Oc1nc(C([O])=O)c[nH]1,366
C-O,COC(=O)c1c[nH]c([O])n1 + C[C]=O,280

COC(=O)c1c[nH]c(S(C)(=O)=O)n1

bond,radicals formed,bond dissociation enthalpy (kJ/mol)
C-H,COC(=O)c1[c][nH]c(S(C)(=O)=O)n1 + [H],511
C-C,CO[C]=O + CS(=O)(=O)c1n[c]c[nH]1,468
C-H,[CH2]S(=O)(=O)c1nc(C(=O)OC)c[nH]1 + [H],439
N-H,COC(=O)C1=C[N]C(S(C)(=O)=O)=N1 + [H],432
C-O,C[O] + CS(=O)(=O)c1nc([C]=O)c[nH]1,423
C-H,[CH2]OC(=O)c1c[nH]c(S(C)(=O)=O)n1 + [H],416
C-O,[CH3] + CS(=O)(=O)c1nc(C([O])=O)c[nH]1,372
C-S,COC(=O)c1c[nH][c]n1 + C[S](=O)=O,354
C-S,COC(=O)c1c[nH]c([S](=O)=O)n1 + [CH3],312

COC(=O)c1c[nH]c(S)n1

bond,radicals formed,bond dissociation enthalpy (kJ/mol)
C-H,COC(=O)c1[c][nH]c(S)n1 + [H],510
C-C,CO[C]=O + Sc1n[c]c[nH]1,470
C-O,C[O] + O=[C]c1c[nH]c(S)n1,418
C-H,[CH2]OC(=O)c1c[nH]c(S)n1 + [H],414
C-S,COC(=O)c1c[nH][c]n1 + [SH],384
N-H,COC(=O)C1=C[N]C(S)=N1 + [H],372
C-O,[CH3] + [O]C(=O)c1c[nH]c(S)n1,367
S-H,COC(=O)c1c[nH]c([S])n1 + [H],323

COC(=O)c1c[nH]c(SC)n1

bond,radicals formed,bond dissociation enthalpy (kJ/mol)
C-H,COC(=O)c1[c][nH]c(SC)n1 + [H],509
C-C,CO[C]=O + CSc1n[c]c[nH]1,471
C-O,C[O] + CSc1nc([C]=O)c[nH]1,417
C-H,[CH2]OC(=O)c1c[nH]c(SC)n1 + [H],414
C-H,[CH2]Sc1nc(C(=O)OC)c[nH]1 + [H],401
C-S,COC(=O)c1c[nH][c]n1 + C[S],386
N-H,COC(=O)C1=C[N]C(SC)=N1 + [H],369
C-O,[CH3] + CSc1nc(C([O])=O)c[nH]1,366
C-S,COC(=O)c1c[nH]c([S])n1 + [CH3],275